Calculated bond dissociation enthalpies (gas phase, 298.15 K, some bonds left out, ±0.6 kcal/mol)

**CCc1ccc2c(F)c[nH]c2c1**

bond: radicals formed; bond dissociation enthalpy (kcal/mol)
C-C: methyl radical, [CH3] + [CH2]c1ccc2c(F)c[nH]c2c1; 76.5
C-C: ethyl radical, [CH2]C + Fc1c[nH]c2c[c]ccc12; 102.3
C-F: CCc1ccc2[c]c[nH]c2c1 + fluorine atom, [F]; 127.5
C-H: [CH2]Cc1ccc2c(F)c[nH]c2c1 + hydrogen atom, [H]; 101.6
C-H: C[CH]c1ccc2c(F)c[nH]c2c1 + hydrogen atom, [H]; 86.4
C-H: CCc1[c]cc2c(F)c[nH]c2c1 + hydrogen atom, [H]; 113.1
C-H: CCc1c[c]c2c(F)c[nH]c2c1 + hydrogen atom, [H]; 113.8
C-H: CCc1ccc2c(F)[c][nH]c2c1 + hydrogen atom, [H]; 120.7
N-H: CCc1ccc2c(c1)[N]C=C2F + hydrogen atom, [H]; 87.3
C-H: CCc1[c]c2[nH]cc(F)c2cc1 + hydrogen atom, [H]; 113.7

**CCc1ccc2c(N)c[nH]c2c1**

C-C: methyl radical, [CH3] + [CH2]c1ccc2c(N)c[nH]c2c1; 76.3
C-C: ethyl radical, [CH2]C + Nc1c[nH]c2c[c]ccc12; 102.1
C-N: CCc1ccc2[c]c[nH]c2c1 + amino radical, [NH2]; 106.4
C-H: [CH2]Cc1ccc2c(N)c[nH]c2c1 + hydrogen atom, [H]; 101.5
C-H: C[CH]c1ccc2c(N)c[nH]c2c1 + hydrogen atom, [H]; 86.3
C-H: CCc1[c]cc2c(N)c[nH]c2c1 + hydrogen atom, [H]; 112.9
C-H: CCc1c[c]c2c(N)c[nH]c2c1 + hydrogen atom, [H]; 112.7
N-H: CCc1ccc2c([NH])c[nH]c2c1 + hydrogen atom, [H]; 82.7
N-H: CCc1ccc2c(c1)[N]C=C2N + hydrogen atom, [H]; 79.8
C-H: CCc1[c]c2[nH]cc(N)c2cc1 + hydrogen atom, [H]; 113.4

**CCc1ccc2c(NC(C)=O)c[nH]c2c1**

C-C: methyl radical, [CH3] + [CH2]c1ccc2c(NC(C)=O)c[nH]c2c1; 76.6
C-C: ethyl radical, [CH2]C + CC(=O)Nc1c[nH]c2c[c]ccc12; 102.4
C-N: CCc1ccc2[c]c[nH]c2c1 + CC([NH])=O; 116.3
C-N: CCc1ccc2c([NH])c[nH]c2c1 + acetyl radical, C[C]=O; 79.1
C-C: CCc1ccc2c(N[C]=O)c[nH]c2c1 + methyl radical, [CH3]; 89.0
C-H: [CH2]Cc1ccc2c(NC(C)=O)c[nH]c2c1 + hydrogen atom, [H]; 101.5
C-H: C[CH]c1ccc2c(NC(C)=O)c[nH]c2c1 + hydrogen atom, [H]; 86.5
C-H: CCc1[c]cc2c(NC(C)=O)c[nH]c2c1 + hydrogen atom, [H]; 113.1
C-H: CCc1c[c]c2c(NC(C)=O)c[nH]c2c1 + hydrogen atom, [H]; 112.2
N-H: CCc1ccc2c([N]C(C)=O)c[nH]c2c1 + hydrogen atom, [H]; 88.5
C-H: [CH2]C(=O)Nc1c[nH]c2cc(CC)ccc12 + hydrogen atom, [H]; 97.4
C-H: CCc1ccc2c(NC(C)=O)[c][nH]c2c1 + hydrogen atom, [H]; 116.2
N-H: CCc1ccc2c(c1)[N]C=C2NC(C)=O + hydrogen atom, [H]; 85.7
C-H: CCc1[c]c2[nH]cc(NC(C)=O)c2cc1 + hydrogen atom, [H]; 113.6

**CCc1ccc2c(OC)c[nH]c2c1**

C-C: methyl radical, [CH3] + [CH2]c1ccc2c(OC)c[nH]c2c1; 76.4
C-C: ethyl radical, [CH2]C + COc1c[nH]c2c[c]ccc12; 102.1
C-O: CCc1ccc2[c]c[nH]c2c1 + methoxy radical, C[O]; 104.6
C-O: CCc1ccc2c([O])c[nH]c2c1 + methyl radical, [CH3]; 53.5
C-H: [CH2]Cc1ccc2c(OC)c[nH]c2c1 + hydrogen atom, [H]; 101.5
C-H: C[CH]c1ccc2c(OC)c[nH]c2c1 + hydrogen atom, [H]; 86.4
C-H: CCc1[c]cc2c(OC)c[nH]c2c1 + hydrogen atom, [H]; 113.0
C-H: CCc1c[c]c2c(OC)c[nH]c2c1 + hydrogen atom, [H]; 113.7
C-H: [CH2]Oc1c[nH]c2cc(CC)ccc12 + hydrogen atom, [H]; 97.6
C-H: CCc1ccc2c(OC)[c][nH]c2c1 + hydrogen atom, [H]; 113.9
N-H: CCc1ccc2c(c1)[N]C=C2OC + hydrogen atom, [H]; 83.7
C-H: CCc1[c]c2[nH]cc(OC)c2cc1 + hydrogen atom, [H]; 113.5

**CCc1ccc2c(SC)c[nH]c2c1**

C-C: methyl radical, [CH3] + [CH2]c1ccc2c(SC)c[nH]c2c1; 76.7
C-C: ethyl radical, [CH2]C + CSc1c[nH]c2c[c]ccc12; 102.3
C-S: CCc1ccc2[c]c[nH]c2c1 + C[S]; 94.1
C-S: CCc1ccc2c([S])c[nH]c2c1 + methyl radical, [CH3]; 61.4
C-H: [CH2]Cc1ccc2c(SC)c[nH]c2c1 + hydrogen atom, [H]; 101.6
C-H: C[CH]c1ccc2c(SC)c[nH]c2c1 + hydrogen atom, [H]; 87.0
C-H: CCc1[c]cc2c(SC)c[nH]c2c1 + hydrogen atom, [H]; 112.8
C-H: CCc1c[c]c2c(SC)c[nH]c2c1 + hydrogen atom, [H]; 113.5
C-H: [CH2]Sc1c[nH]c2cc(CC)ccc12 + hydrogen atom, [H]; 94.3
C-H: CCc1ccc2c(SC)[c][nH]c2c1 + hydrogen atom, [H]; 120.0
N-H: CCc1ccc2c(c1)[N]C=C2SC + hydrogen atom, [H]; 85.1
C-H: CCc1[c]c2[nH]cc(SC)c2cc1 + hydrogen atom, [H]; 113.4

**CN(C)c1c[nH]c2cc(Br)ccc12**

C-N: methyl radical, [CH3] + C[N]c1c[nH]c2cc(Br)ccc12; 64.9
C-N: C[N]C + Brc1ccc2[c]c[nH]c2c1; 99.9
C-Br: CN(C)c1c[nH]c2c[c]ccc12 + bromine atom, [Br]; 82.6
C-H: [CH2]N(C)c1c[nH]c2cc(Br)ccc12 + hydrogen atom, [H]; 92.2
C-H: CN(C)c1[c][nH]c2cc(Br)ccc12 + hydrogen atom, [H]; 110.0
N-H: CN(C)C1=C[N]c2cc(Br)ccc21 + hydrogen atom, [H]; 80.3
C-H: CN(C)c1c[nH]c2[c]c(Br)ccc12 + hydrogen atom, [H]; 114.7
C-H: CN(C)c1c[nH]c2cc(Br)[c]cc12 + hydrogen atom, [H]; 114.3
C-H: CN(C)c1c[nH]c2cc(Br)c[c]c12 + hydrogen atom, [H]; 112.5

**CN(C)c1c[nH]c2cc(C(N)=O)ccc12**

C-N: methyl radical, [CH3] + C[N]c1c[nH]c2cc(C(N)=O)ccc12; 64.9
C-N: C[N]C + NC(=O)c1ccc2[c]c[nH]c2c1; 99.8
C-C: CN(C)c1c[nH]c2c[c]ccc12 + N[C]=O; 102.1
C-N: CN(C)c1c[nH]c2cc([C]=O)ccc12 + amino radical, [NH2]; 97.4
C-H: [CH2]N(C)c1c[nH]c2cc(C(N)=O)ccc12 + hydrogen atom, [H]; 92.2
C-H: CN(C)c1[c][nH]c2cc(C(N)=O)ccc12 + hydrogen atom, [H]; 110.2
N-H: CN(C)C1=C[N]c2cc(C(N)=O)ccc21 + hydrogen atom, [H]; 80.6
C-H: CN(C)c1c[nH]c2[c]c(C(N)=O)ccc12 + hydrogen atom, [H]; 112.5
N-H: CN(C)c1c[nH]c2cc(C([NH])=O)ccc12 + hydrogen atom, [H]; 110.0
C-H: CN(C)c1c[nH]c2cc(C(N)=O)[c]cc12 + hydrogen atom, [H]; 111.1
C-H: CN(C)c1c[nH]c2cc(C(N)=O)c[c]c12 + hydrogen atom, [H]; 112.6

**CN(C)c1c[nH]c2cc(CN)ccc12**

C-N: methyl radical, [CH3] + C[N]c1c[nH]c2cc(CN)ccc12; 64.3
C-N: C[N]C + NCc1ccc2[c]c[nH]c2c1; 99.4
C-C: CN(C)c1c[nH]c2c[c]ccc12 + [CH2]N; 95.4
C-N: [CH2]c1ccc2c(N(C)C)c[nH]c2c1 + amino radical, [NH2]; 72.4
C-H: [CH2]N(C)c1c[nH]c2cc(CN)ccc12 + hydrogen atom, [H]; 92.0
C-H: CN(C)c1[c][nH]c2cc(CN)ccc12 + hydrogen atom, [H]; 109.6
N-H: CN(C)C1=C[N]c2cc(CN)ccc21 + hydrogen atom, [H]; 80.2
C-H: CN(C)c1c[nH]c2[c]c(CN)ccc12 + hydrogen atom, [H]; 113.3
C-H: CN(C)c1c[nH]c2cc([CH]N)ccc12 + hydrogen atom, [H]; 80.2
N-H: CN(C)c1c[nH]c2cc(C[NH])ccc12 + hydrogen atom, [H]; 100.3
C-H: CN(C)c1c[nH]c2cc(CN)[c]cc12 + hydrogen atom, [H]; 112.8
C-H: CN(C)c1c[nH]c2cc(CN)c[c]c12 + hydrogen atom, [H]; 112.2